Reaction energies, computed (isolated molecules, 298.15 K, ±0.6 kcal/mol):

reaction	type	reaction enthalpy (kcal/mol)
O=C(O)CSCCO + ClCl → O=C(O)CSCC(O)Cl + Cl	chlorination of a saturated carbon	-34.5